**Geometry, computed (gas phase, Å, at the energy minimum)**

O=C(O)[C@@H](NB(O)O)C(F)F, C3H6BF2NO4

Rotational constants (GHz): 1.536, 0.731, 0.610

17
O=C(O)[C@@H](NB(O)O)C(F)F C3H6BF2NO4
C 0.4998 -0.3151 0.0061
B -1.7148 0.4589 -0.8782
H -1.7545 0.9252 -2.7619
H -3.4048 0.5857 0.1266
O 2.1309 -1.7917 0.8886
F 1.4295 1.4482 1.2791
O -1.1237 0.6328 -2.1034
F 2.6162 0.6946 -0.3918
O -3.0516 0.7332 -0.7496
H 0.6767 -0.8001 -0.9543
O 0.2637 -1.4878 2.0919
H 2.3412 -2.3411 1.6546
N -0.8881 0.0116 0.1774
H -1.2225 -0.1636 1.1101
C 1.3535 0.9523 0.0171
C 0.9281 -1.2554 1.1176
H 0.9202 1.7122 -0.6298

CS/C=C/NC(C)=O, C5H9NOS

Rotational constants (GHz): 5.784, 0.584, 0.562

17
CS/C=C/NC(C)=O C5H9NOS
C -1.7865 1.4570 -0.0365
H -3.7845 2.1521 -0.1763
C 0.2905 0.3102 0.4679
H 4.5334 -1.6593 -0.0154
C -3.2389 1.2358 -0.3730
C 1.0192 -0.8012 0.6197
H 0.7108 1.2999 0.5659
H -3.6705 0.4180 0.2013
H 0.5734 -1.7840 0.5010
C 3.4746 -1.5805 -0.2514
H -1.5507 -0.5782 0.1338
H -3.3280 0.9969 -1.4324
H 3.0636 -2.5811 -0.3657
N -1.0716 0.3030 0.1898
S 2.6906 -0.7261 1.1318
H 3.3484 -1.0170 -1.1721
O -1.2739 2.5548 0.0117

CS/C=C\NC(C)=O, C5H9NOS

Rotational constants (GHz): 4.293, 0.723, 0.659

17
CS/C=C\NC(C)=O C5H9NOS
H -0.3034 -2.5281 3.0861
C 0.1404 -2.6595 2.1023
C 0.7836 1.4817 -2.6845
H 1.8677 1.4970 -2.5779
N -0.1809 0.6809 -0.6062
H -0.0244 -0.2415 -0.9788
H 0.4862 0.5090 -3.0707
O 0.0055 2.9171 -0.9341
C 0.1659 1.7865 -1.3451
H -1.3864 -0.1235 2.4368
H 0.4997 2.2607 -3.3847
H 0.2092 -3.7222 1.8832
H 1.1309 -2.2146 2.0775
S -0.9228 -1.9279 0.8401
C -0.6780 0.7755 0.6825
H -0.7893 1.7899 1.0349
C -1.0037 -0.2810 1.4386

COC(=O)N[C@@H]1[C@@H](OC)COCC[C@@H]1OC[C@@H]1CCO[C@@H]2C[C@H]12, C16H27NO6

Rotational constants (GHz): 0.365, 0.142, 0.123

50
COC(=O)N[C@@H]1[C@@H](OC)COCC[C@@H]1OC[C@@H]1CCO[C@@H]2C[C@H]12 C16H27NO6
H -4.7123 -0.6144 0.3647
H 0.9218 0.0817 -1.8879
C 1.7337 -0.4927 4.1765
C 3.0607 1.4353 3.8906
H -1.3968 -0.9934 -2.4664
H 2.3273 -0.5253 0.4045
O -1.2508 2.4802 -4.0238
H 0.0148 -0.3102 2.8246
O -1.5243 -2.7450 -0.4873
H 0.3675 2.8634 -5.2661
H -2.1580 1.5809 -2.0865
H -1.5094 -1.4500 1.1099
H 4.0102 1.8297 4.2449
H 0.1532 -2.6091 0.7020
H 1.2398 -2.4390 3.1957
C -0.7171 2.8108 -5.3066
O -0.0016 0.5947 -4.0968
C -1.1704 -0.2419 -1.7078
H -3.0926 -1.9680 0.5067
H 0.1354 -3.8846 -0.5246
H 2.0970 1.1390 -0.1680
H 3.8123 0.5647 2.0970
H -1.1377 3.7789 -5.5538
C -0.1170 -2.8425 -0.3332
C -0.7898 1.3150 -3.5239
H -4.3093 1.0860 0.0519
N -1.3054 1.0866 -2.2884
C 1.6854 0.3598 0.4855
H 3.2930 2.2371 1.9055
H -5.4141 0.2118 -1.0351
C 1.0932 -0.2362 2.8427
C 1.6608 0.8260 1.9248
O 0.3622 0.0580 0.0953
C 1.8214 -1.5341 3.1007
H 0.5003 -2.2807 -2.3148
C -4.5233 0.1219 -0.4203
C -2.0922 -1.6550 0.2086
C 0.2615 -0.4755 -1.2190
H 0.9895 1.6883 1.9813
H -2.1120 0.4829 0.0766
H 2.8033 -1.6550 2.6651
H -1.0096 2.0680 -6.0442
O 2.9164 0.1713 4.5182
C -2.2171 -0.3672 -0.6088
H 1.7185 -2.0586 -1.0742
C 3.0436 1.2876 2.3822
H 1.0961 -0.6784 5.0307
H 2.2602 2.1120 4.2125
C 0.6526 -1.9480 -1.2868
O -3.4709 -0.2667 -1.2744

COC(=O)N[C@@H]1[C@H](OC)COCC[C@H]1OC[C@@H]1CCO[C@H]2C[C@@H]12, C16H27NO6

Rotational constants (GHz): 0.416, 0.129, 0.120

50
COC(=O)N[C@@H]1[C@H](OC)COCC[C@H]1OC[C@@H]1CCO[C@H]2C[C@@H]12 C16H27NO6
N 1.0097 -2.3660 1.3912
H 1.0963 -6.0855 0.2903
H -2.7002 3.1242 -4.1542
C 1.4616 -1.6490 -2.3305
C 2.0326 -0.7625 -0.2005
H 1.3126 -0.6237 -2.6843
O -0.0271 1.1072 0.6123
H -0.2887 -5.9998 1.3906
H -4.4054 2.2613 -2.4711
H -2.1756 1.2088 -2.6738
H 1.9218 -2.2344 -3.1211
H -2.1295 4.2957 -2.8713
C -3.5514 2.8204 -2.1115
H -3.4986 4.0357 0.9031
C -1.2031 2.3389 -1.0579
H -3.4618 2.3157 0.4937
O -0.1281 -3.7940 0.0104
H 1.7690 -2.3394 2.0524
C -2.1910 2.1808 -2.1960
H 0.9034 -0.4217 3.3784
O -3.8605 3.6540 -1.0337
H -0.2265 2.6253 -1.4573
O 3.0997 -0.4996 2.0277
C -1.0211 0.9863 -0.3859
H 1.8198 0.2171 -0.6424
C -3.1663 3.3163 0.1581
C 0.6241 -3.5878 0.9372
C 0.1498 -0.0569 1.4067
H 0.4427 1.2463 3.0545
O 1.1742 -4.5585 1.6934
H 2.8628 1.1099 3.2376
H -1.4353 4.3998 -0.4240
H 1.2979 -6.5402 2.0041
H -1.1371 3.2615 0.8858
H -0.7282 0.2508 -1.1433
C 0.7885 -5.8796 1.3118
C 2.3934 0.6929 2.3473
C 3.3092 -0.7071 0.6466
H 0.0415 -1.4989 -0.1535
C 0.9390 0.3719 2.6307
H -0.8315 -0.4201 1.7365
H 2.4875 1.4231 1.5391
H 0.4965 -2.0963 -2.0829
C 0.7849 -1.1922 0.5803
C -2.5528 3.3293 -3.1048
H -1.9601 0.6399 0.0648
H 3.9823 0.0549 0.2439
H 3.7981 -1.6752 0.5594
O 2.3502 -1.6793 -1.2324
C -1.6689 3.3997 -0.0554

COC/N=C/C[N+](=O)[O-], C4H8N2O3

Rotational constants (GHz): 4.201, 0.655, 0.602

17
COC/N=C/C[N+](=O)[O-] C4H8N2O3
C 1.0768 -1.3907 -2.5326
C -0.2739 0.6600 0.6330
N 0.7407 -0.0744 0.8218
C 1.2632 -0.8203 -0.2872
H 0.4894 -1.1694 -3.4177
H -0.3259 1.1684 2.7187
H 2.1245 -1.1424 -2.7236
H -0.7841 0.7571 -0.3216
O -2.6773 0.8392 3.0229
C -0.8006 1.4551 1.7889
O 0.5533 -0.6108 -1.4792
H 2.3129 -0.5319 -0.4123
H 1.0017 -2.4578 -2.3069
H 1.2352 -1.8791 -0.0067
O -2.9644 1.4483 0.9590
H -0.6995 2.5231 1.6032
N -2.2720 1.2255 1.9404